**Calculated deprotonation enthalpies (isolated molecules, 298.15 K, from a machine-learned potential, ±2 kJ/mol)**

CC(=O)Nc1nncs1

ion formed: atom | deprotonation enthalpy (kJ/mol)
CC(=O)[N-]c1nncs1: N | 1396.9
[CH2-]C(=O)Nc1nncs1: C | 1484.8

O=C(O)C=CC1CO1

O=C([O-])C=CC1CO1: O | 1423.4

CSCC(=O)COC(C)=O

CS[CH-]C(=O)COC(C)=O: C | 1467.2
CSCC(=O)[CH-]OC(C)=O: C | 1486.5
[CH2-]C(=O)OCC(=O)CSC: C | 1503.8

NCC1NCc2nscc2C1Cl

NCC1[N-]Cc2nscc2C1Cl: N | 1530.8
[NH-]CC1NCc2nscc2C1Cl: N | 1590.3

CC(=O)Nc1cc2cccc(C#N)c2[nH]1

CC(=O)[N-]c1cc2cccc(C#N)c2[nH]1: N | 1382.0
CC(=O)Nc1cc2cccc(C#N)c2[n-]1: N | 1387.3
[CH2-]C(=O)Nc1cc2cccc(C#N)c2[nH]1: C | 1471.3

CC(C)(C)C(N)C(=O)NCF

CC(C)(C)C(N)C(=O)[N-]CF: N | 1457.1
CC(C)(C)[C-](N)C(=O)NCF: C | 1541.8

CC(=O)OC=CCC(F)(F)F

[CH2-]C(=O)OC=CCC(F)(F)F: C | 1492.0

CSC(N)C(=O)NCOC(C)=O

CSC(N)C(=O)[N-]COC(C)=O: N | 1456.9
CS[C-](N)C(=O)NCOC(C)=O: C | 1501.9
[CH2-]C(=O)OCNC(=O)C(N)SC: C | 1516.6

NC(O)Cc1ccc([N+](=O)[O-])cc1

NC([O-])Cc1ccc([N+](=O)[O-])cc1: O | 1488.4
[NH-]C(O)Cc1ccc([N+](=O)[O-])cc1: N | 1540.3

CS(=O)(=O)c1cc(Cl)on1

[CH2-]S(=O)(=O)c1cc(Cl)on1: C | 1478.2

C#CN1CCN(Br)CC1

[C-]#CN1CCN(Br)CC1: C | 1572.5